**Reaction enthalpies from bond strengths (calculated, gas phase, 298.15 K, bond dissociation enthalpies in kJ/mol, machine-learned potential, ±2 kJ/mol)**

C#CCCC(C)=NO + CCl -> CCCC(C)=NO + C#CCl: ΔH 40.2 kJ/mol
  broken: C-C in C#CCCC(C)=NO 526.6, C-Cl in CCl 349.7
  formed: C-C in CCCC(C)=NO 377.5, C-Cl in C#CCl 458.6